# Calculated conformers of COC(=O)[C@@H](OCCO)[C@@]1(P(C)C)SCCC[C@]1(N)P(C)C (isolated molecules, atoms numbered as in the SMILES, hydrogens last, ±0.4 kJ/mol)

| conformer | shape | energy above the lowest (kJ/mol) |
| --- | --- | --- |
| 1 | C1-O2-C3-O4 -10°; O2-C3-C5-O6 155°; C3-C5-O6-C7 -80°; C5-O6-C7-C8 -86°; O6-C7-C8-O9 -59°; C5 on C10 equatorial; P11 on C10 axial; N19 on C18 axial; P20 on C18 equatorial | 0.00 |
| 2 | C1-O2-C3-O4 3°; O2-C3-C5-O6 69°; C3-C5-O6-C7 -106°; C5-O6-C7-C8 176°; O6-C7-C8-O9 -64°; hydrogen bond N19-H···O4 2.11 Å; hydrogen bond N19-H···O6 2.17 Å | 17.61 |
| 3 | C1-O2-C3-O4 -6°; O2-C3-C5-O6 149°; C3-C5-O6-C7 -68°; C5-O6-C7-C8 -176°; O6-C7-C8-O9 180°; C5 on C10 equatorial; P11 on C10 axial; N19 on C18 axial; P20 on C18 equatorial | 27.82 |
| 4 | C1-O2-C3-O4 4°; O2-C3-C5-O6 -47°; C3-C5-O6-C7 -61°; C5-O6-C7-C8 -170°; O6-C7-C8-O9 70°; C5 on C10 equatorial; P11 on C10 axial; N19 on C18 axial; P20 on C18 equatorial | 30.70 |
| 5 | C1-O2-C3-O4 1°; O2-C3-C5-O6 -33°; C3-C5-O6-C7 -71°; C5-O6-C7-C8 159°; O6-C7-C8-O9 -63°; hydrogen bond N19-H···O4 1.97 Å | 35.04 |